A distorted molecule, computed positions (nm), displacements from the relaxed shape (nm), forces (kJ/mol/nm, ±9) and work on the way back, half of force times distance (kJ/mol). Atoms in the order of the SMILES, hydrogens last

O=C1OC[C@@H](CF)[C@@H]1c1ccc(F)cc1

atom x y z dx dy dz Fx Fy Fz work
O1 -0.2905 0.0378 0.0146 0.0112 0.0000 0.0090 -15334 -90 -12527 142.2
C2 -0.2090 0.0380 0.0806 0.0000 0.0000 0.0000 14315 -290 10929 0.0
O3 -0.2136 0.0995 0.2016 0.0000 0.0000 0.0000 527 444 1304 0.0
C4 -0.0885 0.0842 0.2705 0.0000 0.0000 0.0000 -234 84 13 0.0
C5 0.0134 0.0524 0.1618 0.0000 0.0000 0.0000 63 -89 -45 0.0
C6 0.1361 -0.0207 0.2099 0.0000 0.0000 0.0000 21 30 -28 0.0
F7 0.0997 -0.1422 0.2666 0.0000 0.0000 0.0000 0 -16 5 0.0
C8 -0.0721 -0.0263 0.0621 0.0000 0.0000 0.0000 546 -54 277 0.0
C9 -0.0213 -0.0279 -0.0788 0.0000 0.0000 0.0000 -48 16 74 0.0
C10 0.0446 -0.1402 -0.1281 0.0000 0.0000 0.0000 19 -1 -62 0.0
C11 0.0976 -0.1416 -0.2568 0.0000 0.0000 0.0000 3 21 1 0.0
C12 0.0832 -0.0285 -0.3349 0.0000 0.0000 0.0000 -2 -12 9 0.0
F13 0.1339 -0.0285 -0.4592 0.0000 0.0000 0.0000 -2 -2 3 0.0
C14 0.0178 0.0847 -0.2896 0.0000 0.0000 0.0000 -9 31 -24 0.0
C15 -0.0345 0.0841 -0.1610 0.0000 0.0000 0.0000 2 -29 -16 0.0
H16 -0.0975 0.0023 0.3419 0.0000 0.0000 0.0000 45 -10 13 0.0
H17 -0.0686 0.1769 0.3235 0.0000 0.0000 0.0000 45 -16 7 0.0
H18 0.0462 0.1452 0.1143 0.0000 0.0000 0.0000 8 -4 5 0.0
H19 0.1896 0.0363 0.2859 0.0000 0.0000 0.0000 5 1 14 0.0
H20 0.2033 -0.0420 0.1267 0.0000 0.0000 0.0000 -7 2 23 0.0
H21 -0.0820 -0.1288 0.0990 0.0000 0.0000 0.0000 22 -3 -2 0.0
H22 0.0547 -0.2280 -0.0657 0.0000 0.0000 0.0000 -2 -9 18 0.0
H23 0.1487 -0.2281 -0.2964 0.0000 0.0000 0.0000 2 -7 3 0.0
H24 0.0077 0.1704 -0.3545 0.0000 0.0000 0.0000 4 -15 5 0.0
H25 -0.0877 0.1713 -0.1254 0.0000 0.0000 0.0000 9 17 1 0.0

Sum of the work: 142.2 kJ/mol. Energy above the relaxed shape: 121.3 kJ/mol